Bond lengths and angles (calculated, isolated molecules, atoms numbered as in the SMILES, hydrogens last)

CC[C@@H](NF)C(=O)O

| bond | length (Å) |
| --- | --- |
| C1-C2 | 1.522 |
| C2-C3 | 1.529 |
| C3-N4 | 1.452 |
| N4-F5 | 1.432 |
| C3-C6 | 1.517 |
| C6=O7 | 1.203 |
| C6-O8 | 1.341 |
| C1-H9 | 1.088 |
| C1-H10 | 1.089 |
| C1-H11 | 1.089 |
| C2-H12 | 1.092 |
| C2-H13 | 1.089 |
| C3-H14 | 1.088 |
| N4-H15 | 1.021 |
| O8-H16 | 0.967 |

| angle | value (degrees) |
| --- | --- |
| C1-C2-C3 | 112.9 |
| C2-C3-N4 | 107.2 |
| C2-C3-C6 | 110.0 |
| N4-C3-C6 | 110.7 |
| C3-N4-F5 | 105.0 |
| C3-C6-O7 | 123.4 |
| C3-C6-O8 | 113.0 |
| O7-C6-O8 | 123.6 |

CC[C@@H](NOC)C(=O)O

| bond | length (Å) |
| --- | --- |
| C1-C2 | 1.521 |
| C2-C3 | 1.530 |
| C3-N4 | 1.451 |
| N4-O5 | 1.435 |
| O5-C6 | 1.415 |
| C3-C7 | 1.516 |
| C7=O8 | 1.203 |
| C7-O9 | 1.346 |
| C1-H10 | 1.089 |
| C1-H11 | 1.087 |
| C1-H12 | 1.090 |
| C2-H13 | 1.093 |
| C2-H14 | 1.091 |
| C3-H15 | 1.089 |
| N4-H16 | 1.018 |
| C6-H17 | 1.090 |
| C6-H18 | 1.087 |
| C6-H19 | 1.091 |
| O9-H20 | 0.966 |

| angle | value (degrees) |
| --- | --- |
| C1-C2-C3 | 112.3 |
| C2-C3-N4 | 109.4 |
| C2-C3-C7 | 109.0 |
| N4-C3-C7 | 111.2 |
| C3-N4-O5 | 106.7 |
| N4-O5-C6 | 107.8 |
| C3-C7-O8 | 124.3 |
| C3-C7-O9 | 112.4 |
| O8-C7-O9 | 123.2 |